# Proton affinities (calculated, gas phase, 298.15 K, machine-learned potential, ±0.4 kcal/mol)

## CC=CB(O)O

| ion formed | atom | proton affinity (kcal/mol) |
| --- | --- | --- |
| CC=CB(O)[OH2+] | O | 184.6 |

## CC=CC(=O)OC

| ion formed | atom | proton affinity (kcal/mol) |
| --- | --- | --- |
| CC=CC(=[OH+])OC | O | 202.8 |
| CC=CC(=O)[OH+]C | O | 182.5 |

## CC=CC=O

| ion formed | atom | proton affinity (kcal/mol) |
| --- | --- | --- |
| CC=CC=[OH+] | O | 198.8 |